**Reaction enthalpies from bond strengths, computed (isolated molecules, 298.15 K, bond dissociation enthalpies in kcal/mol, ±0.5 kcal/mol)**

C[Si](C)(C)CCO + BrBr → C[Si](C)(C)CBr + OCBr; broken C-C in C[Si](C)(C)CCO 83.8, Br-Br in BrBr 46.0; formed C-Br in C[Si](C)(C)CBr 69.3, C-Br in OCBr 68.7; ΔH 129.8 - 138.0 = -8.2 kcal/mol